**Calculated bond lengths and angles (gas phase, atoms numbered as in the SMILES, hydrogens last)**

C=C/C=C(\CN)C(=O)CCl:

bond	length (Å)
C1=C2	1.340
C2-C3	1.449
C3=C4	1.348
C4-C5	1.501
C5-N6	1.467
C4-C7	1.495
C7=O8	1.214
C7-C9	1.517
C9-Cl10	1.789

angle	value (degrees)
C1-C2-C3	121.9
C2-C3-C4	127.2
C3-C4-C5	124.8
C3-C4-C7	116.7
C5-C4-C7	118.5
C4-C5-N6	109.1
C4-C7-O8	122.4
C4-C7-C9	118.4
O8-C7-C9	119.2
C7-C9-Cl10	109.2

C=C/C=C(/CN)C(=O)CO:

bond	length (Å)
C1=C2	1.340
C2-C3	1.452
C3=C4	1.350
C4-C5	1.504
C5-N6	1.463
C4-C7	1.487
C7=O8	1.218
C7-C9	1.515
C9-O10	1.398

angle	value (degrees)
C1-C2-C3	121.1
C2-C3-C4	128.2
C3-C4-C5	120.3
C3-C4-C7	122.4
C5-C4-C7	117.3
C4-C5-N6	109.6
C4-C7-O8	123.5
C4-C7-C9	117.9
O8-C7-C9	118.5
C7-C9-O10	110.9

C=C/C=C(/CN)C(=O)COC:

bond	length (Å)
C1=C2	1.340
C2-C3	1.452
C3=C4	1.347
C4-C5	1.502
C5-N6	1.466
C4-C7	1.492
C7=O8	1.214
C7-C9	1.517
C9-O10	1.410
O10-C11	1.410

angle	value (degrees)
C1-C2-C3	121.5
C2-C3-C4	127.5
C3-C4-C5	121.0
C3-C4-C7	121.8
C5-C4-C7	117.1
C4-C5-N6	109.5
C4-C7-O8	122.6
C4-C7-C9	118.0
O8-C7-C9	119.3
C7-C9-O10	109.9
C9-O10-C11	111.1

C=C/C=C(\CN)C(=O)COC:

bond	length (Å)
C1=C2	1.340
C2-C3	1.450
C3=C4	1.350
C4-C5	1.504
C5-N6	1.467
C4-C7	1.480
C7=O8	1.221
C7-C9	1.529
C9-O10	1.406
O10-C11	1.416

angle	value (degrees)
C1-C2-C3	121.8
C2-C3-C4	126.6
C3-C4-C5	125.4
C3-C4-C7	120.0
C5-C4-C7	114.6
C4-C5-N6	109.9
C4-C7-O8	120.4
C4-C7-C9	121.2
O8-C7-C9	118.5
C7-C9-O10	114.8
C9-O10-C11	111.6

C=C/C=C(\CN)C(=O)OC(C)=O:

bond	length (Å)
C1=C2	1.340
C2-C3	1.449
C3=C4	1.349
C4-C5	1.508
C5-N6	1.461
C4-C7	1.485
C7=O8	1.202
C7-O9	1.370
O9-C10	1.402
C10-C11	1.497
C10=O12	1.190

angle	value (degrees)
C1-C2-C3	121.8
C2-C3-C4	126.5
C3-C4-C5	125.4
C3-C4-C7	115.6
C5-C4-C7	118.9
C4-C5-N6	115.0
C4-C7-O8	126.3
C4-C7-O9	110.7
O8-C7-O9	123.0
C7-O9-C10	121.1
O9-C10-C11	117.0
O9-C10-O12	117.1
C11-C10-O12	125.8

C=C/C=C(/CN)C(=O)c1ccc(C#N)cc1:

bond	length (Å)
C1=C2	1.339
C2-C3	1.453
C3=C4	1.347
C4-C5	1.515
C5-N6	1.459
C4-C7	1.492
C7=O8	1.220
C7-C9	1.497
C9:C10	1.397
C10:C11	1.384
C11:C12	1.398
C12-C13	1.435
C13#N14	1.158
C12:C15	1.395
C15:C16	1.387
C16:C9	1.395

angle	value (degrees)
C1-C2-C3	122.1
C2-C3-C4	127.7
C3-C4-C5	120.8
C3-C4-C7	124.0
C5-C4-C7	114.9
C4-C5-N6	114.8
C4-C7-O8	119.9
C4-C7-C9	120.5
O8-C7-C9	119.5
C7-C9-C10	118.0
C7-C9-C16	122.0
C10-C9-C16	119.9
C9-C10-C11	120.3
C10-C11-C12	119.5